## Bond strengths (calculated, isolated molecules, 298.15 K, machine-learned potential, ±0.5 kcal/mol)

### CSc1ncc(N(C)C)cn1

| bond | radicals formed | bond dissociation enthalpy (kcal/mol) |
| --- | --- | --- |
| C-S | [CH3] (methyl radical) + CN(C)c1cnc([S])nc1 | 73.7 |
| C-S | C[S] + CN(C)c1cn[c]nc1 | 86.4 |
| C-N | CSc1nc[c]cn1 + C[N]C | 95.7 |
| C-N | C[N]c1cnc(SC)nc1 + [CH3] (methyl radical) | 68.6 |
| C-H | [CH2]Sc1ncc(N(C)C)cn1 + [H] (hydrogen atom) | 94.4 |
| C-H | CSc1n[c]c(N(C)C)cn1 + [H] (hydrogen atom) | 103.9 |
| C-H | [CH2]N(C)c1cnc(SC)nc1 + [H] (hydrogen atom) | 90.6 |

### CSc1ncc(N)cn1

| bond | radicals formed | bond dissociation enthalpy (kcal/mol) |
| --- | --- | --- |
| C-S | [CH3] (methyl radical) + Nc1cnc([S])nc1 | 74.6 |
| C-S | C[S] + Nc1cn[c]nc1 | 86.3 |
| C-N | CSc1nc[c]cn1 + [NH2] (amino radical) | 104.6 |
| C-H | [CH2]Sc1ncc(N)cn1 + [H] (hydrogen atom) | 94.5 |
| C-H | CSc1n[c]c(N)cn1 + [H] (hydrogen atom) | 105.7 |
| N-H | CSc1ncc([NH])cn1 + [H] (hydrogen atom) | 89.1 |

### CSc1ncc(OC(C)=O)cn1

| bond | radicals formed | bond dissociation enthalpy (kcal/mol) |
| --- | --- | --- |
| C-S | [CH3] (methyl radical) + CC(=O)Oc1cnc([S])nc1 | 77.2 |
| C-S | C[S] + CC(=O)Oc1cn[c]nc1 | 86.9 |
| C-O | CSc1nc[c]cn1 + CC([O])=O | 100.0 |
| C-O | CSc1ncc([O])cn1 + C[C]=O (acetyl radical) | 73.5 |
| C-C | CSc1ncc(O[C]=O)cn1 + [CH3] (methyl radical) | 94.7 |
| C-H | [CH2]Sc1ncc(OC(C)=O)cn1 + [H] (hydrogen atom) | 95.0 |
| C-H | CSc1n[c]c(OC(C)=O)cn1 + [H] (hydrogen atom) | 107.2 |
| C-H | [CH2]C(=O)Oc1cnc(SC)nc1 + [H] (hydrogen atom) | 98.5 |